# Reaction enthalpies from bond strengths, computed (isolated molecules, 298.15 K, bond dissociation enthalpies in kJ/mol, from a machine-learned potential, ±2 kJ/mol)

CS(=O)(=O)c1ncc(CO)cn1 + hydrogen chloride (Cl) → O=S(=O)(CCl)c1ncc(CO)cn1 + hydrogen ([H][H])
Broken: C-H in CS(=O)(=O)c1ncc(CO)cn1 439.2, Cl-H in hydrogen chloride (Cl) 431.1
Formed: C-Cl in O=S(=O)(CCl)c1ncc(CO)cn1 344.5, H-H in hydrogen ([H][H]) 435.4
ΔH = 870.3 - 779.9 = 90.4 kJ/mol